**Geometry and vibrations (computed, isolated molecules, Å, at the energy minimum)**

C[C@@]1(NN)CCN[C@@H](NO)[C@H](/C=N/c2cccc3cn[nH]c23)C1, C15H23N7O:

46
C15H23N7O
C 2.0280 -1.0738 -0.7001
N -2.0890 0.8882 -3.0474
H 0.5277 -2.1230 1.4072
H 2.8916 -2.2636 2.3008
N -1.7011 0.8210 -1.7543
H -6.2097 0.8130 0.7659
C -2.7629 0.7775 -0.9094
C -2.8212 0.7575 0.4998
N -1.6617 0.7737 1.3074
C -3.9179 0.8140 -1.7103
H -4.1564 0.8146 2.1428
N 2.5377 -1.5425 1.6862
H 0.4639 0.5608 2.6037
H 1.2922 1.9131 0.8407
H 3.8489 0.6915 -1.7676
O 0.9975 -3.0066 3.6318
H 2.3832 -1.3036 -1.7039
H -6.0891 0.8343 -1.7008
C 3.5352 0.9343 -0.7525
H -0.7044 0.8380 -1.5243
H 2.5554 0.9208 1.5503
H 3.8706 -1.8421 0.1255
N 0.9143 -1.5879 3.3946
H 1.1872 2.0687 -1.2711
H 4.2342 0.4714 -0.0569
C 1.1255 -1.3835 1.9681
C 2.1142 0.4383 -0.4946
C -3.4112 0.8781 -3.0389
N 1.4651 0.7868 -2.8080
C -5.1874 0.8129 -1.1054
C 1.6774 0.8910 0.9101
H -3.9532 0.9229 -3.9680
H 1.5607 -3.0564 4.4070
C -0.6947 0.0226 0.9488
H 0.9755 -1.3605 -0.6897
H 2.5203 -2.9737 0.1074
H 2.0740 1.4994 -3.1921
H 3.5941 2.0160 -0.6127
H 0.5966 0.8092 -3.3301
H -0.7997 -0.6664 0.1058
C -5.2487 0.8024 0.2720
C 0.6259 0.0478 1.6519
C 2.7974 -1.9284 0.2988
H -0.0601 -1.3692 3.5833
N 1.1543 1.0657 -1.4363
C -4.0802 0.7956 1.0646

Vibrational wavenumbers, cm⁻¹: 32, 42, 48, 86, 100, 108, 140, 152, 172, 195, 210, 220, 229, 246, 255, 277, 291, 305, 310, 312, 339, 357, 372, 391, 403, 438, 449, 481, 506, 521, 547, 564, 587, 611, 621, 624, 649, 679, 723, 727, 752, 784, 798, 816, 852, 866, 876, 881, 892, 903, 912, 923, 949, 955, 971, 975, 992, 998, 1021, 1031, 1051, 1063, 1072, 1083, 1092, 1120, 1133, 1152, 1162, 1170, 1184, 1191, 1230, 1238, 1248, 1257, 1270, 1282, 1300, 1308, 1315, 1317, 1344, 1346, 1357, 1371, 1380, 1388, 1400, 1404, 1410, 1412, 1413, 1420, 1464, 1481, 1490, 1494, 1498, 1501, 1512, 1516, 1526, 1539, 1566, 1640, 1664, 1688, 1695, 2904, 2970, 3023, 3026, 3041, 3049, 3062, 3072, 3101, 3110, 3118, 3123, 3185, 3196, 3207, 3252, 3278, 3436, 3467, 3468, 3538, 3556, 3834
Zero-point energy: 10.703 eV
Entropy at 298.15 K (vibrations below 60 cm^-1 counted as 60): 609.0 J/(mol K)
Rotational constants (GHz): 0.385, 0.184, 0.137

CC(=O)CC(=O)/C=C/S, C6H8O2S:

17
C6H8O2S
C -0.7400 -1.0160 -0.1456
C 0.4066 -1.1973 0.8384
C 0.0430 -1.1366 2.2944
O -2.0593 0.8925 0.3874
H -0.6617 2.3699 -1.1414
H 1.1813 3.0941 -2.5296
H -1.6267 -1.5321 0.2163
O 1.5416 -1.3645 0.4504
H 1.2168 -0.0395 -1.5730
S 1.8958 1.9662 -2.6276
H -0.6239 -0.2950 2.4810
H -0.4359 -1.4161 -1.1095
H -0.5052 -2.0421 2.5582
C 0.8406 0.9708 -1.6771
C -0.2995 1.3515 -1.0780
H 0.9399 -1.0646 2.9008
C -1.1134 0.4589 -0.2451

Vibrational wavenumbers, cm⁻¹: 38, 74, 119, 138, 143, 163, 199, 290, 349, 385, 463, 489, 534, 564, 671, 801, 823, 844, 868, 918, 972, 986, 1038, 1054, 1141, 1227, 1270, 1280, 1314, 1331, 1402, 1472, 1481, 1487, 1628, 1712, 1771, 2698, 3045, 3082, 3115, 3150, 3168, 3176, 3182
Zero-point energy: 3.475 eV
Entropy at 298.15 K (vibrations below 60 cm^-1 counted as 60): 422.1 J/(mol K)
Rotational constants (GHz): 2.087, 0.785, 0.617